Bond dissociation enthalpy by substituent, calculated (gas phase, 298.15 K, machine-learned potential, ±2 kJ/mol):

substituent: molecule; product; bond dissociation enthalpy (kJ/mol)
amino: CC(=O)Oc1ccc(N)s1; CC(=O)Oc1c[c]c(N)s1 + [H]; 484
methoxy: COc1ccc(OC(C)=O)s1; COc1[c]cc(OC(C)=O)s1 + [H]; 485
dimethylamino: CC(=O)Oc1ccc(N(C)C)s1; CC(=O)Oc1c[c]c(N(C)C)s1 + [H]; 483
chloro: CC(=O)Oc1ccc(Cl)s1; CC(=O)Oc1c[c]c(Cl)s1 + [H]; 489
bromo: CC(=O)Oc1ccc(Br)s1; CC(=O)Oc1c[c]c(Br)s1 + [H]; 487

methylsulfonyl: CS(=O)(=O)c1ccc(S(C)(=O)=O)cc1; CS(=O)(=O)c1[c]cc(S(C)(=O)=O)cc1 + [H]; 480
chloro: CS(=O)(=O)c1ccc(Cl)cc1; CS(=O)(=O)c1c[c]c(Cl)cc1 + [H]; 481
peroxycarboxy: CS(=O)(=O)c1ccc(C(=O)OO)cc1; CS(=O)(=O)c1c[c]c(C(=O)OO)cc1 + [H]; 483
acetyl: CC(=O)c1ccc(S(C)(=O)=O)cc1; CC(=O)c1[c]cc(S(C)(=O)=O)cc1 + [H]; 470
fluoro: CS(=O)(=O)c1ccc(F)cc1; CS(=O)(=O)c1c[c]c(F)cc1 + [H]; 485

methylthio: CSC(NC(=O)c1ccccc1)C(F)(F)F; CSC(NC(=O)c1[c]cccc1)C(F)(F)F + [H]; 464
methoxycarbonyl: COC(=O)C(NC(=O)c1ccccc1)C(F)(F)F; COC(=O)C(NC(=O)c1[c]cccc1)C(F)(F)F + [H]; 466
methoxy: COC(NC(=O)c1ccccc1)C(F)(F)F; COC(NC(=O)c1[c]cccc1)C(F)(F)F + [H]; 463
methyl: CC(NC(=O)c1ccccc1)C(F)(F)F; CC(NC(=O)c1[c]cccc1)C(F)(F)F + [H]; 464
mercapto: O=C(NC(S)C(F)(F)F)c1ccccc1; O=C(NC(S)C(F)(F)F)c1[c]cccc1 + [H]; 466